**Conformers of CC(=O)C[C@H]1N[C@H]1NC(C)=O, computed (gas phase, atoms numbered as in the SMILES, hydrogens last, ±0.4 kJ/mol)**

| conformer | shape | ΔE (kJ/mol) |
| --- | --- | --- |
| 1 | C1-C2-C4-C5 88°; C2-C4-C5-N6 -4°; N6-C7-N8-C9 -130°; C7-N8-C9-C10 177°; hydrogen bond N8-H···O3 2.00 Å | 0.00 |
| 2 | C1-C2-C4-C5 -48°; C2-C4-C5-N6 -137°; N6-C7-N8-C9 158°; C7-N8-C9-C10 -171° | 0.66 |
| 3 | C1-C2-C4-C5 -171°; C2-C4-C5-N6 88°; N6-C7-N8-C9 145°; C7-N8-C9-C10 -179° | 2.82 |
| 4 | C1-C2-C4-C5 -92°; C2-C4-C5-N6 78°; N6-C7-N8-C9 158°; C7-N8-C9-C10 180° | 5.99 |
| 5 | C1-C2-C4-C5 174°; C2-C4-C5-N6 -157°; N6-C7-N8-C9 165°; C7-N8-C9-C10 7° | 6.66 |